# Calculated bond strengths (isolated molecules, 298.15 K, from a machine-learned potential, ±0.6 kcal/mol)

## CSCOC(=O)OCOc1ccccc1

{"bond": "C-O", "radicals_formed": "[CH2]OC(=O)OCSC + [O]c1ccccc1", "bond_dissociation_enthalpy_kcal_per_mol": 69.9}
{"bond": "C-S", "radicals_formed": "C[S] + [CH2]OC(=O)OCOc1ccccc1", "bond_dissociation_enthalpy_kcal_per_mol": 72.0}
{"bond": "C-S", "radicals_formed": "[CH3] + O=C(OC[S])OCOc1ccccc1", "bond_dissociation_enthalpy_kcal_per_mol": 73.0}
{"bond": "C-O", "radicals_formed": "[CH2]SC + [O]C(=O)OCOc1ccccc1", "bond_dissociation_enthalpy_kcal_per_mol": 81.2}
{"bond": "C-O", "radicals_formed": "CSCOC([O])=O + [CH2]Oc1ccccc1", "bond_dissociation_enthalpy_kcal_per_mol": 89.9}
{"bond": "C-H", "radicals_formed": "CS[CH]OC(=O)OCOc1ccccc1 + [H]", "bond_dissociation_enthalpy_kcal_per_mol": 94.4}
{"bond": "C-H", "radicals_formed": "[CH2]SCOC(=O)OCOc1ccccc1 + [H]", "bond_dissociation_enthalpy_kcal_per_mol": 94.7}
{"bond": "C-O", "radicals_formed": "CSC[O] + O=[C]OCOc1ccccc1", "bond_dissociation_enthalpy_kcal_per_mol": 98.6}
{"bond": "C-O", "radicals_formed": "CSCO[C]=O + [O]COc1ccccc1", "bond_dissociation_enthalpy_kcal_per_mol": 98.9}
{"bond": "C-O", "radicals_formed": "CSCOC(=O)OC[O] + [c]1ccccc1", "bond_dissociation_enthalpy_kcal_per_mol": 99.6}
{"bond": "C-H", "radicals_formed": "CSCOC(=O)O[CH]Oc1ccccc1 + [H]", "bond_dissociation_enthalpy_kcal_per_mol": 99.9}
{"bond": "C-H", "radicals_formed": "CSCOC(=O)OCOc1c[c]ccc1 + [H]", "bond_dissociation_enthalpy_kcal_per_mol": 111.6}
{"bond": "C-H", "radicals_formed": "CSCOC(=O)OCOc1cc[c]cc1 + [H]", "bond_dissociation_enthalpy_kcal_per_mol": 113.5}
{"bond": "C-H", "radicals_formed": "CSCOC(=O)OCOc1[c]cccc1 + [H]", "bond_dissociation_enthalpy_kcal_per_mol": 114.2}

## CSCOC(=O)OCc1ccco1

{"bond": "C-S", "radicals_formed": "C[S] + [CH2]OC(=O)OCc1ccco1", "bond_dissociation_enthalpy_kcal_per_mol": 71.9}
{"bond": "C-O", "radicals_formed": "CSCOC([O])=O + [CH2]c1ccco1", "bond_dissociation_enthalpy_kcal_per_mol": 72.5}
{"bond": "C-S", "radicals_formed": "[CH3] + O=C(OC[S])OCc1ccco1", "bond_dissociation_enthalpy_kcal_per_mol": 73.0}
{"bond": "C-O", "radicals_formed": "[CH2]SC + [O]C(=O)OCc1ccco1", "bond_dissociation_enthalpy_kcal_per_mol": 81.0}
{"bond": "C-H", "radicals_formed": "CSCOC(=O)O[CH]c1ccco1 + [H]", "bond_dissociation_enthalpy_kcal_per_mol": 86.6}
{"bond": "C-H", "radicals_formed": "CS[CH]OC(=O)OCc1ccco1 + [H]", "bond_dissociation_enthalpy_kcal_per_mol": 94.3}
{"bond": "C-H", "radicals_formed": "[CH2]SCOC(=O)OCc1ccco1 + [H]", "bond_dissociation_enthalpy_kcal_per_mol": 95.1}
{"bond": "C-O", "radicals_formed": "CSC[O] + O=[C]OCc1ccco1", "bond_dissociation_enthalpy_kcal_per_mol": 98.6}
{"bond": "C-O", "radicals_formed": "CSCO[C]=O + [O]Cc1ccco1", "bond_dissociation_enthalpy_kcal_per_mol": 102.3}
{"bond": "C-C", "radicals_formed": "[CH2]OC(=O)OCSC + [c]1ccco1", "bond_dissociation_enthalpy_kcal_per_mol": 111.1}
{"bond": "C-H", "radicals_formed": "CSCOC(=O)OCc1cc[c]o1 + [H]", "bond_dissociation_enthalpy_kcal_per_mol": 119.7}
{"bond": "C-H", "radicals_formed": "CSCOC(=O)OCc1c[c]co1 + [H]", "bond_dissociation_enthalpy_kcal_per_mol": 120.0}
{"bond": "C-H", "radicals_formed": "CSCOC(=O)OCc1[c]cco1 + [H]", "bond_dissociation_enthalpy_kcal_per_mol": 120.8}

## CSCOC(=O)OCc1cccs1

{"bond": "C-S", "radicals_formed": "C[S] + [CH2]OC(=O)OCc1cccs1", "bond_dissociation_enthalpy_kcal_per_mol": 73.0}
{"bond": "C-S", "radicals_formed": "[CH3] + O=C(OC[S])OCc1cccs1", "bond_dissociation_enthalpy_kcal_per_mol": 74.1}
{"bond": "C-O", "radicals_formed": "CSCOC([O])=O + [CH2]c1cccs1", "bond_dissociation_enthalpy_kcal_per_mol": 74.7}
{"bond": "C-O", "radicals_formed": "[CH2]SC + [O]C(=O)OCc1cccs1", "bond_dissociation_enthalpy_kcal_per_mol": 82.0}
{"bond": "C-H", "radicals_formed": "CSCOC(=O)O[CH]c1cccs1 + [H]", "bond_dissociation_enthalpy_kcal_per_mol": 87.0}
{"bond": "C-H", "radicals_formed": "[CH2]SCOC(=O)OCc1cccs1 + [H]", "bond_dissociation_enthalpy_kcal_per_mol": 95.2}
{"bond": "C-H", "radicals_formed": "CS[CH]OC(=O)OCc1cccs1 + [H]", "bond_dissociation_enthalpy_kcal_per_mol": 95.3}
{"bond": "C-O", "radicals_formed": "CSC[O] + O=[C]OCc1cccs1", "bond_dissociation_enthalpy_kcal_per_mol": 99.7}
{"bond": "C-O", "radicals_formed": "CSCO[C]=O + [O]Cc1cccs1", "bond_dissociation_enthalpy_kcal_per_mol": 103.6}
{"bond": "C-C", "radicals_formed": "[CH2]OC(=O)OCSC + [c]1cccs1", "bond_dissociation_enthalpy_kcal_per_mol": 108.5}
{"bond": "C-H", "radicals_formed": "CSCOC(=O)OCc1c[c]cs1 + [H]", "bond_dissociation_enthalpy_kcal_per_mol": 115.6}
{"bond": "C-H", "radicals_formed": "CSCOC(=O)OCc1[c]ccs1 + [H]", "bond_dissociation_enthalpy_kcal_per_mol": 116.6}
{"bond": "C-H", "radicals_formed": "CSCOC(=O)OCc1cc[c]s1 + [H]", "bond_dissociation_enthalpy_kcal_per_mol": 117.6}

## N#CCCOC(=O)OCOC(F)(F)F

{"bond": "C-C", "radicals_formed": "[CH2]C#N + [CH2]OC(=O)OCOC(F)(F)F", "bond_dissociation_enthalpy_kcal_per_mol": 82.3}
{"bond": "C-O", "radicals_formed": "[CH2]CC#N + [O]C(=O)OCOC(F)(F)F", "bond_dissociation_enthalpy_kcal_per_mol": 90.9}
{"bond": "C-O", "radicals_formed": "N#CCCOC([O])=O + [CH2]OC(F)(F)F", "bond_dissociation_enthalpy_kcal_per_mol": 91.8}
{"bond": "C-H", "radicals_formed": "N#C[CH]COC(=O)OCOC(F)(F)F + [H]", "bond_dissociation_enthalpy_kcal_per_mol": 94.5}
{"bond": "C-O", "radicals_formed": "[CH2]OC(=O)OCCC#N + [O]C(F)(F)F", "bond_dissociation_enthalpy_kcal_per_mol": 99.0}
{"bond": "C-O", "radicals_formed": "N#CCCO[C]=O + [O]COC(F)(F)F", "bond_dissociation_enthalpy_kcal_per_mol": 99.7}
{"bond": "C-O", "radicals_formed": "N#CCCOC(=O)OC[O] + F[C](F)F", "bond_dissociation_enthalpy_kcal_per_mol": 100.3}
{"bond": "C-H", "radicals_formed": "N#CC[CH]OC(=O)OCOC(F)(F)F + [H]", "bond_dissociation_enthalpy_kcal_per_mol": 101.8}
{"bond": "C-H", "radicals_formed": "N#CCCOC(=O)O[CH]OC(F)(F)F + [H]", "bond_dissociation_enthalpy_kcal_per_mol": 102.2}
{"bond": "C-O", "radicals_formed": "N#CCC[O] + O=[C]OCOC(F)(F)F", "bond_dissociation_enthalpy_kcal_per_mol": 102.4}
{"bond": "C-C", "radicals_formed": "[C]#N + [CH2]COC(=O)OCOC(F)(F)F", "bond_dissociation_enthalpy_kcal_per_mol": 119.8}
{"bond": "C-F", "radicals_formed": "N#CCCOC(=O)OCO[C](F)F + [F]", "bond_dissociation_enthalpy_kcal_per_mol": 127.7}

## N#CCOC(=O)OCB(O)O

{"bond": "C-O", "radicals_formed": "[CH2]C#N + [O]C(=O)OCB(O)O", "bond_dissociation_enthalpy_kcal_per_mol": 76.3}
{"bond": "C-O", "radicals_formed": "N#CCOC([O])=O + [CH2]B(O)O", "bond_dissociation_enthalpy_kcal_per_mol": 87.0}
{"bond": "C-H", "radicals_formed": "N#C[CH]OC(=O)OCB(O)O + [H]", "bond_dissociation_enthalpy_kcal_per_mol": 90.8}
{"bond": "C-H", "radicals_formed": "N#CCOC(=O)O[CH]B(O)O + [H]", "bond_dissociation_enthalpy_kcal_per_mol": 92.9}
{"bond": "C-O", "radicals_formed": "N#CCO[C]=O + [O]CB(O)O", "bond_dissociation_enthalpy_kcal_per_mol": 101.3}
{"bond": "C-O", "radicals_formed": "N#CC[O] + O=[C]OCB(O)O", "bond_dissociation_enthalpy_kcal_per_mol": 103.1}
{"bond": "C-B", "radicals_formed": "[CH2]OC(=O)OCC#N + O[B]O", "bond_dissociation_enthalpy_kcal_per_mol": 103.7}
{"bond": "C-C", "radicals_formed": "[C]#N + [CH2]OC(=O)OCB(O)O", "bond_dissociation_enthalpy_kcal_per_mol": 114.1}
{"bond": "O-H", "radicals_formed": "N#CCOC(=O)OCB([O])O + [H]", "bond_dissociation_enthalpy_kcal_per_mol": 117.9}
{"bond": "B-O", "radicals_formed": "N#CCOC(=O)OC[B]O + [OH]", "bond_dissociation_enthalpy_kcal_per_mol": 151.2}

## N#CCOC(=O)OCc1ccncc1

{"bond": "C-O", "radicals_formed": "[CH2]C#N + [O]C(=O)OCc1ccncc1", "bond_dissociation_enthalpy_kcal_per_mol": 76.9}
{"bond": "C-O", "radicals_formed": "N#CCOC([O])=O + [CH2]c1ccncc1", "bond_dissociation_enthalpy_kcal_per_mol": 79.2}
{"bond": "C-H", "radicals_formed": "N#CCOC(=O)O[CH]c1ccncc1 + [H]", "bond_dissociation_enthalpy_kcal_per_mol": 87.3}
{"bond": "C-H", "radicals_formed": "N#C[CH]OC(=O)OCc1ccncc1 + [H]", "bond_dissociation_enthalpy_kcal_per_mol": 91.1}
{"bond": "C-C", "radicals_formed": "[CH2]OC(=O)OCC#N + [c]1ccncc1", "bond_dissociation_enthalpy_kcal_per_mol": 101.8}
{"bond": "C-O", "radicals_formed": "N#CC[O] + O=[C]OCc1ccncc1", "bond_dissociation_enthalpy_kcal_per_mol": 102.2}
{"bond": "C-O", "radicals_formed": "N#CCO[C]=O + [O]Cc1ccncc1", "bond_dissociation_enthalpy_kcal_per_mol": 103.3}
{"bond": "C-H", "radicals_formed": "N#CCOC(=O)OCc1c[c]ncc1 + [H]", "bond_dissociation_enthalpy_kcal_per_mol": 107.6}
{"bond": "C-H", "radicals_formed": "N#CCOC(=O)OCc1[c]cncc1 + [H]", "bond_dissociation_enthalpy_kcal_per_mol": 113.6}
{"bond": "C-C", "radicals_formed": "[C]#N + [CH2]OC(=O)OCc1ccncc1", "bond_dissociation_enthalpy_kcal_per_mol": 114.3}

## N#Cc1ccc(COC(=O)OCC2CO2)cc1

{"bond": "C-O", "radicals_formed": "[CH2]c1ccc(C#N)cc1 + [O]C(=O)OCC1CO1", "bond_dissociation_enthalpy_kcal_per_mol": 76.0}
{"bond": "C-H", "radicals_formed": "N#Cc1ccc([CH]OC(=O)OCC2CO2)cc1 + [H]", "bond_dissociation_enthalpy_kcal_per_mol": 85.5}
{"bond": "C-O", "radicals_formed": "N#Cc1ccc(COC([O])=O)cc1 + [CH2]C1CO1", "bond_dissociation_enthalpy_kcal_per_mol": 87.1}
{"bond": "C-C", "radicals_formed": "[CH2]OC(=O)OCc1ccc(C#N)cc1 + [CH]1CO1", "bond_dissociation_enthalpy_kcal_per_mol": 95.4}
{"bond": "C-H", "radicals_formed": "N#Cc1ccc(COC(=O)O[CH]C2CO2)cc1 + [H]", "bond_dissociation_enthalpy_kcal_per_mol": 97.4}
{"bond": "C-O", "radicals_formed": "N#Cc1ccc(C[O])cc1 + O=[C]OCC1CO1", "bond_dissociation_enthalpy_kcal_per_mol": 102.3}
{"bond": "C-C", "radicals_formed": "N#Cc1cc[c]cc1 + [CH2]OC(=O)OCC1CO1", "bond_dissociation_enthalpy_kcal_per_mol": 102.6}
{"bond": "C-O", "radicals_formed": "N#Cc1ccc(CO[C]=O)cc1 + [O]CC1CO1", "bond_dissociation_enthalpy_kcal_per_mol": 102.8}
{"bond": "C-H", "radicals_formed": "N#Cc1ccc(COC(=O)OC[C]2CO2)cc1 + [H]", "bond_dissociation_enthalpy_kcal_per_mol": 103.1}
{"bond": "C-H", "radicals_formed": "N#Cc1ccc(COC(=O)OCC2[CH]O2)cc1 + [H]", "bond_dissociation_enthalpy_kcal_per_mol": 104.2}
{"bond": "C-H", "radicals_formed": "N#Cc1c[c]c(COC(=O)OCC2CO2)cc1 + [H]", "bond_dissociation_enthalpy_kcal_per_mol": 113.7}
{"bond": "C-H", "radicals_formed": "N#Cc1[c]cc(COC(=O)OCC2CO2)cc1 + [H]", "bond_dissociation_enthalpy_kcal_per_mol": 114.6}
{"bond": "C-C", "radicals_formed": "[C]#N + O=C(OCc1cc[c]cc1)OCC1CO1", "bond_dissociation_enthalpy_kcal_per_mol": 133.5}

## NC(=O)COC(=O)OCc1ccc(F)cc1

{"bond": "C-O", "radicals_formed": "NC(=O)COC([O])=O + [CH2]c1ccc(F)cc1", "bond_dissociation_enthalpy_kcal_per_mol": 78.4}
{"bond": "C-O", "radicals_formed": "[CH2]C(N)=O + [O]C(=O)OCc1ccc(F)cc1", "bond_dissociation_enthalpy_kcal_per_mol": 85.8}
{"bond": "C-C", "radicals_formed": "N[C]=O + [CH2]OC(=O)OCc1ccc(F)cc1", "bond_dissociation_enthalpy_kcal_per_mol": 86.7}
{"bond": "C-H", "radicals_formed": "NC(=O)COC(=O)O[CH]c1ccc(F)cc1 + [H]", "bond_dissociation_enthalpy_kcal_per_mol": 87.7}
{"bond": "C-H", "radicals_formed": "NC(=O)[CH]OC(=O)OCc1ccc(F)cc1 + [H]", "bond_dissociation_enthalpy_kcal_per_mol": 93.3}
{"bond": "C-O", "radicals_formed": "NC(=O)C[O] + O=[C]OCc1ccc(F)cc1", "bond_dissociation_enthalpy_kcal_per_mol": 100.6}
{"bond": "C-N", "radicals_formed": "[NH2] + O=[C]COC(=O)OCc1ccc(F)cc1", "bond_dissociation_enthalpy_kcal_per_mol": 100.7}
{"bond": "C-O", "radicals_formed": "NC(=O)CO[C]=O + [O]Cc1ccc(F)cc1", "bond_dissociation_enthalpy_kcal_per_mol": 103.7}
{"bond": "C-C", "radicals_formed": "[CH2]OC(=O)OCC(N)=O + Fc1cc[c]cc1", "bond_dissociation_enthalpy_kcal_per_mol": 104.3}
{"bond": "C-H", "radicals_formed": "NC(=O)COC(=O)OCc1[c]cc(F)cc1 + [H]", "bond_dissociation_enthalpy_kcal_per_mol": 113.5}
{"bond": "N-H", "radicals_formed": "[NH]C(=O)COC(=O)OCc1ccc(F)cc1 + [H]", "bond_dissociation_enthalpy_kcal_per_mol": 113.9}
{"bond": "C-H", "radicals_formed": "NC(=O)COC(=O)OCc1c[c]c(F)cc1 + [H]", "bond_dissociation_enthalpy_kcal_per_mol": 115.4}
{"bond": "C-F", "radicals_formed": "NC(=O)COC(=O)OCc1cc[c]cc1 + [F]", "bond_dissociation_enthalpy_kcal_per_mol": 126.6}